**Geometry, calculated (isolated molecules, Å, at the energy minimum)**

N#C[C@@]1(Cl)CCCO[C@H]2CNC[C@]21NO, C9H14ClN3O2:

Rotational constants (GHz): 0.637, 0.593, 0.528

29
C9H14ClN3O2
C -2.05 -0.82 -1.15
C 1.10 -0.66 0.56
H 2.48 0.57 -1.64
H -0.64 -2.58 0.29
Cl 1.57 -1.52 2.09
O -0.15 0.53 -1.67
H 3.02 0.23 0.69
H -1.53 -1.46 -1.86
H -3.09 -1.05 0.57
C -1.21 -1.77 0.75
C 2.01 0.57 0.46
H 0.18 2.35 -0.74
C -0.44 -0.43 0.64
H 0.79 2.17 -2.40
H -1.56 1.13 -0.32
O -0.41 1.69 1.76
C 1.42 -1.60 -0.53
H 1.70 1.27 1.23
H 2.68 2.12 -0.85
C 2.03 1.24 -0.91
H -1.41 -2.04 1.79
N 1.70 -2.33 -1.38
H -0.41 -0.06 2.62
C -1.04 0.23 -0.64
C 0.68 1.67 -1.44
H -1.21 2.19 1.93
N -2.45 -1.60 0.01
H -2.90 -0.37 -1.65
N -0.87 0.33 1.81

COCC(=N)Cc1ccccc1, C10H13NO:

Rotational constants (GHz): 1.597, 0.566, 0.532

25
C10H13NO
H 3.87 1.12 -0.65
H 1.91 -0.96 2.18
C -0.42 -1.71 0.57
H -3.27 1.93 1.22
H 2.45 1.83 0.16
C 1.05 -1.50 0.30
H 2.23 0.59 -1.09
C -1.20 -0.18 -1.26
O 2.99 -0.09 0.72
H -2.00 -0.02 2.03
C -1.22 -0.53 0.09
C 1.74 -0.50 1.21
C -1.92 0.92 -1.72
N 1.62 -2.11 -0.65
H 2.60 -1.82 -0.68
C -2.67 1.69 -0.82
H -0.62 -0.77 -1.95
C 2.87 0.92 -0.27
H -1.90 1.18 -2.76
C -2.70 1.34 0.52
H 1.08 0.37 1.36
H -0.72 -2.62 0.05
C -1.97 0.24 0.98
H -3.23 2.54 -1.18
H -0.58 -1.86 1.64

COc1coc(OC(C)=O)n1, C6H7NO4:

Rotational constants (GHz): 2.749, 0.621, 0.565

18
C6H7NO4
H 0.40 -1.39 4.21
C -2.02 0.93 -2.65
C 0.49 -0.67 2.22
O -0.66 1.37 -2.67
H 1.65 -2.17 3.19
C 0.10 0.91 -1.67
N -0.31 -0.10 -0.81
H -2.49 1.41 -3.50
O 0.15 0.45 2.41
O 1.75 0.55 -0.27
C 1.35 1.32 -1.35
H -2.51 1.23 -1.73
H -0.05 -2.58 2.96
H 2.04 2.04 -1.72
C 0.63 -1.77 3.22
H -2.07 -0.15 -2.76
O 0.83 -1.14 0.96
C 0.70 -0.24 -0.04

C=C[C@@H](CO)N/C=C\OC(F)(F)F, C7H10F3NO2:

Rotational constants (GHz): 1.451, 0.340, 0.296

23
C7H10F3NO2
H 2.84 0.27 1.80
C 2.13 2.63 -0.51
C 1.33 1.93 0.29
F -3.75 -1.19 0.20
H -0.51 1.18 -1.46
H 2.15 3.71 -0.49
N -0.08 -0.04 0.19
O -1.95 -1.78 -0.96
F -3.32 -3.26 -0.19
F -4.01 -1.97 -1.78
C 1.29 0.44 0.34
H 1.19 0.39 2.47
O 1.70 -1.47 1.68
H 2.79 2.13 -1.21
H -0.17 -1.00 0.49
C -3.24 -2.04 -0.69
H 1.94 0.03 -0.45
H -2.25 -0.28 -2.42
C -1.69 -0.53 -1.53
C -0.75 0.24 -0.98
H 1.89 -1.79 2.56
C 1.80 -0.05 1.68
H 0.66 2.45 0.97